# Enthalpies of isomers (computed, isolated molecules, 298.15 K)

## C6H10FNO (±0.8 kJ/mol)

isomer	enthalpy above the lowest of these (kJ/mol)
C/N=C(/CF)C[C@@H]1CO1	0.0
C/N=C(\CF)C[C@@H]1CO1	2.5

## C19H26N2O2Si (±4 kJ/mol)

isomer	enthalpy above the lowest of these (kJ/mol)
CNC[Si](C)(C)c1ccc(CCCc2ccncc2)c(C(=O)O)c1	0.0
Cc1cc2c(CC(=O)[C@@]34CCC[C@]3([Si](C)(C)C)C4)n[nH]c2cc1O	68.4

## C11H20F2N2O (±1.1 kJ/mol)

isomer	enthalpy above the lowest of these (kJ/mol)
CO[C@@]1(NCC(F)F)CC[C@@H]2CCC[C@@H]2N1	0.0
CO[C@@]1(NCC(F)F)CC[C@H]2CCC[C@@H]2N1	4.5
CO[C@@]1(NCC(F)F)CC[C@H]2CCC[C@H]2N1	8.9
CO[C@@]1(NCC(F)F)CC[C@@H]2CCC[C@H]2N1	10.4

## C7H11NO5S (±1 kJ/mol)

isomer	enthalpy above the lowest of these (kJ/mol)
CC(=O)NCC(=O)/C=C(\O)S(C)(=O)=O	0.0
CC(=O)NCC(=O)/C=C(/O)S(C)(=O)=O	27.3

## C11H12O (±0.9 kJ/mol)

isomer	enthalpy above the lowest of these (kJ/mol)
C/C(C=O)=C\Cc1ccccc1	0.0
C/C(C=O)=C/Cc1ccccc1	9.9

## C9H8O3S2 (±3 kJ/mol)

isomer	enthalpy above the lowest of these (kJ/mol)
CS(=O)(=O)c1ccc2cc(S)oc2c1	0.0
CS(=O)(=O)c1ccc(-c2cccs2)o1	58.6

## C7H7NOS (±1.9 kJ/mol)

isomer	enthalpy above the lowest of these (kJ/mol)
O=C[C@@H]1N[C@H]1c1cccs1	0.0
c1csc(C2=NOCC2)c1	29.7

## C3H5BrN2O (±1.4 kJ/mol)

isomer	enthalpy above the lowest of these (kJ/mol)
NC(=O)N1C[C@@H]1Br	0.0
NC(=O)[C@@H]1C[N@@]1Br	79.4